# Tautomers, computed (gas phase, 298.15 K, from a machine-learned potential, ±0.016 eV)

| tautomer A | tautomer B | ΔH (A to B) (eV) | ΔG (A to B) (eV) |
| --- | --- | --- | --- |
| C#CCC=CC(C)=O | C#CC=CCC(=C)O | 0.454 | 0.478 |
| C#CCC=CC(C)=O | C#CCC=CC(=C)O | 0.429 | 0.459 |
| C#CCC=CC(C)=O | C#CC=CCC(C)=O | -0.055 | -0.051 |
| C#CCC=CC(C)=O | C#CC=CC=C(C)O | 0.165 | 0.182 |